## Electron affinities of radicals (computed, isolated molecules, 298.15 K, ±2 kJ/mol)

| radical | anion | electron affinity (kJ/mol) |
| --- | --- | --- |
| [C]#CC1CCN(O)C1 | [C-]#CC1CCN(O)C1 | 287.5 |
| C#CC1CCN([O])C1 | C#CC1CCN([O-])C1 | 69.9 |
| [C]#CC1CCN(S)C1 | [C-]#CC1CCN(S)C1 | 301.5 |
| C#CC1CCN([S])C1 | C#CC1CCN([S-])C1 | 136.5 |
| [C]#CC1CCN([N+](=O)[O-])C1 | [C-]#CC1CCN([N+](=O)[O-])C1 | 334.6 |
| [C]#CC1CCNC1 | [C-]#CC1CCNC1 | 294.8 |
| C#CC1CC[N]C1 | C#CC1CC[N-]C1 | 87.7 |
| [C]#CN1CCC(Br)C1 | [C-]#CN1CCC(Br)C1 | 202.3 |
| [C]#CN1CCC(C(=O)O)C1 | [C-]#CN1CCC(C(=O)O)C1 | 259.0 |
| C#CN1CC[C](C(=O)O)C1 | C#CN1CC[C-](C(=O)O)C1 | 181.4 |
| C#CN1CCC(C([O])=O)C1 | C#CN1CCC(C(=O)[O-])C1 | 357.7 |
| [C]#CN1CCC(C(=O)OC)C1 | [C-]#CN1CCC(C(=O)OC)C1 | 193.5 |
| C#CN1CC[C](C(=O)OC)C1 | C#CN1CC[C-](C(=O)OC)C1 | 169.3 |
| [C]#CN1CCC(C(C)=O)C1 | [C-]#CN1CCC(C(C)=O)C1 | 209.0 |
| C#CN1CC[C](C(C)=O)C1 | C#CN1CC[C-](C(C)=O)C1 | 174.9 |
| C#CN1CCC(C([CH2])=O)C1 | C#CN1CCC(C([CH2-])=O)C1 | 215.1 |
| [C]#CN1CCC(C(C)C)C1 | [C-]#CN1CCC(C(C)C)C1 | 177.8 |
| [C]#CN1CCC(C2CC2)C1 | [C-]#CN1CCC(C2CC2)C1 | 179.0 |
| [C]#CN1CCC(C=O)C1 | [C-]#CN1CCC(C=O)C1 | 215.6 |
| C#CN1CC[C](C=O)C1 | C#CN1CC[C-](C=O)C1 | 188.0 |
| [C]#CN1CCC(CC)C1 | [C-]#CN1CCC(CC)C1 | 178.7 |